Conformers of CSc1c(CCO)ccn1C=O, computed (isolated molecules, atoms numbered as in the SMILES, hydrogens last, machine-learned potential, ±0.004 eV):

conformer: shape | relative energy (eV)
1: C1-S2-C3-C4 -92°; C3-C4-C5-C6 109°; C4-C5-C6-O7 -58°; C5-C6-O7-H20 63°; C9-N10-C11-O12 1° | 0.000
2: C1-S2-C3-C4 99°; C3-C4-C5-C6 105°; C4-C5-C6-O7 -63°; C5-C6-O7-H20 55°; C9-N10-C11-O12 -2° | 0.044
3: C1-S2-C3-C4 -97°; C3-C4-C5-C6 111°; C4-C5-C6-O7 67°; C5-C6-O7-H20 -176°; C9-N10-C11-O12 1° | 0.072
4: C1-S2-C3-C4 98°; C3-C4-C5-C6 91°; C4-C5-C6-O7 177°; C5-C6-O7-H20 177°; C9-N10-C11-O12 -2° | 0.073
5: C1-S2-C3-C4 101°; C3-C4-C5-C6 -91°; C4-C5-C6-O7 -176°; C5-C6-O7-H20 -62°; C9-N10-C11-O12 -2° | 0.078